**Calculated electron affinities of radicals (isolated molecules, 298.15 K, ±0.5 kcal/mol)**

| radical | anion | electron affinity (kcal/mol) |
| --- | --- | --- |
| NC(=O)[CH]OC(=O)NCF | NC(=O)[CH-]OC(=O)NCF | 38.4 |
| NC(=O)COC(=O)[N]CF | NC(=O)COC(=O)[N-]CF | 82.5 |
| [NH]C(=O)COC(=O)NCF | [NH-]C(=O)COC(=O)NCF | 84.4 |